# Conformers of C=C(/C=N/O)[C@@H]1SC[C@](N)(Br)[C@@H](SC)[C@@H]1SC, calculated (isolated molecules, atoms numbered as in the SMILES, hydrogens last, ±0.4 kJ/mol)

conformer	shape	energy above the lowest (kJ/mol)
1	C1-C2-C3-N4 175°; C3-N4-O5-H21 -179°; C1-C2-C6-S7 101°; C8-C9-N10-H25 -47°; C9-C12-S13-C14 -114°; C2 on C6 axial; N10 on C9 axial; Br11 on C9 equatorial; S13 on C12 equatorial; S16 on C15 equatorial	0.00
2	C1-C2-C3-N4 174°; C3-N4-O5-H21 -178°; C1-C2-C6-S7 102°; C8-C9-N10-H25 -175°; C9-C12-S13-C14 -112°; C2 on C6 axial; N10 on C9 axial; Br11 on C9 equatorial; S13 on C12 equatorial; S16 on C15 equatorial	4.96
3	C1-C2-C3-N4 17°; C3-N4-O5-H21 -178°; C1-C2-C6-S7 114°; C8-C9-N10-H25 -47°; C9-C12-S13-C14 -115°; C2 on C6 axial; N10 on C9 axial; Br11 on C9 equatorial; S13 on C12 equatorial; S16 on C15 equatorial	11.69
4	C1-C2-C3-N4 57°; C3-N4-O5-H21 -179°; C1-C2-C6-S7 -11°; C8-C9-N10-H25 -172°; C9-C12-S13-C14 -119°; C2 on C6 axial; N10 on C9 axial; Br11 on C9 equatorial; S13 on C12 equatorial; S16 on C15 equatorial	17.74
5	C1-C2-C3-N4 35°; C3-N4-O5-H21 -179°; C1-C2-C6-S7 21°; C8-C9-N10-H25 -44°; C9-C12-S13-C14 -149°	24.89